**Conformers, calculated (isolated molecules, atoms numbered as in the SMILES, hydrogens last, ±0.1 kcal/mol)**

O=C[C@@H]1CO[C@@H]2OCC[C@@H]2[C@H]1C(F)(F)F

conformer,shape,energy above the lowest (kcal/mol)
1,O1-C2-C3-C4 140°; C10-C11-C12-F13 -59°,0.00
2,O1-C2-C3-C4 77°; C10-C11-C12-F13 60°; C2 on C3 equatorial; O7 on C6 axial; C9 on C10 equatorial; C12 on C11 equatorial,1.73
3,O1-C2-C3-C4 -21°; C10-C11-C12-F13 61°; C2 on C3 axial; O7 on C6 equatorial; C9 on C10 axial; C12 on C11 axial,1.94
4,O1-C2-C3-C4 155°; C10-C11-C12-F13 61°,3.04
5,O1-C2-C3-C4 29°; C10-C11-C12-F13 -172°,4.68

O=C[C@@H]1CO[C@@H]2OCC[C@H]2[C@@H]1C(F)(F)F

conformer,shape,energy above the lowest (kcal/mol)
1,O1-C2-C3-C4 -101°; C10-C11-C12-F13 -176°; C2 on C3 axial; O7 on C6 equatorial; C9 on C10 equatorial; C12 on C11 equatorial,0.00
2,O1-C2-C3-C4 -13°; C10-C11-C12-F13 -46°; C2 on C3 axial; O7 on C6 equatorial; C9 on C10 equatorial; C12 on C11 equatorial,0.44
3,O1-C2-C3-C4 6°; C10-C11-C12-F13 -66°,4.90
4,O1-C2-C3-C4 -117°; C10-C11-C12-F13 -65°,5.35